# Calculated effects of one substituent (gas phase, 298.15 K, ±3 kJ/mol)

## Bond dissociation enthalpy

substituent: molecule; product; bond dissociation enthalpy (kJ/mol)
- amino: NC(C=O)NC(=O)c1ccccc1; N[C](C=O)NC(=O)c1ccccc1 + [H]; 299
- hydroxy: O=CC(O)NC(=O)c1ccccc1; O=C[C](O)NC(=O)c1ccccc1 + [H]; 306
- ethynyl: C#CC(C=O)NC(=O)c1ccccc1; C#C[C](C=O)NC(=O)c1ccccc1 + [H]; 306
- vinyl: C=CC(C=O)NC(=O)c1ccccc1; C=C[C](C=O)NC(=O)c1ccccc1 + [H]; 310
- cyano: N#CC(C=O)NC(=O)c1ccccc1; N#C[C](C=O)NC(=O)c1ccccc1 + [H]; 318
- acetamido: CC(=O)NC(C=O)NC(=O)c1ccccc1; CC(=O)N[C](C=O)NC(=O)c1ccccc1 + [H]; 318
- mercapto: O=CC(S)NC(=O)c1ccccc1; O=C[C](S)NC(=O)c1ccccc1 + [H]; 321
- formyl: O=CC(C=O)NC(=O)c1ccccc1; O=C[C](C=O)NC(=O)c1ccccc1 + [H]; 323
- carboxy: O=CC(NC(=O)c1ccccc1)C(=O)O; O=C[C](NC(=O)c1ccccc1)C(=O)O + [H]; 326
- carbamoyl: NC(=O)C(C=O)NC(=O)c1ccccc1; NC(=O)[C](C=O)NC(=O)c1ccccc1 + [H]; 326
- phenyl: O=CC(NC(=O)c1ccccc1)c1ccccc1; O=C[C](NC(=O)c1ccccc1)c1ccccc1 + [H]; 327
- methyl: CC(C=O)NC(=O)c1ccccc1; C[C](C=O)NC(=O)c1ccccc1 + [H]; 329
- ethyl: CCC(C=O)NC(=O)c1ccccc1; CC[C](C=O)NC(=O)c1ccccc1 + [H]; 331
- hydroxymethyl: O=CC(CO)NC(=O)c1ccccc1; O=C[C](CO)NC(=O)c1ccccc1 + [H]; 332
- dimethylamino: CN(C)C(C=O)NC(=O)c1ccccc1; CN(C)[C](C=O)NC(=O)c1ccccc1 + [H]; 333
- H: O=CCNC(=O)c1ccccc1; O=C[CH]NC(=O)c1ccccc1 + [H]; 333
- acetyl: CC(=O)C(C=O)NC(=O)c1ccccc1; CC(=O)[C](C=O)NC(=O)c1ccccc1 + [H]; 333
- aminomethyl: NCC(C=O)NC(=O)c1ccccc1; NC[C](C=O)NC(=O)c1ccccc1 + [H]; 334
- isopropyl: CC(C)C(C=O)NC(=O)c1ccccc1; CC(C)[C](C=O)NC(=O)c1ccccc1 + [H]; 338
- methoxycarbonyl: COC(=O)C(C=O)NC(=O)c1ccccc1; COC(=O)[C](C=O)NC(=O)c1ccccc1 + [H]; 339
- methoxy: COC(C=O)NC(=O)c1ccccc1; CO[C](C=O)NC(=O)c1ccccc1 + [H]; 343
- acetoxy: CC(=O)OC(C=O)NC(=O)c1ccccc1; CC(=O)O[C](C=O)NC(=O)c1ccccc1 + [H]; 349
- methylthio: CSC(C=O)NC(=O)c1ccccc1; CS[C](C=O)NC(=O)c1ccccc1 + [H]; 351
- tert-butyl: CC(C)(C)C(C=O)NC(=O)c1ccccc1; CC(C)(C)[C](C=O)NC(=O)c1ccccc1 + [H]; 351
- chloro: O=CC(Cl)NC(=O)c1ccccc1; O=C[C](Cl)NC(=O)c1ccccc1 + [H]; 353
- cyclopropyl: O=CC(NC(=O)c1ccccc1)C1CC1; O=C[C](NC(=O)c1ccccc1)C1CC1 + [H]; 355
- trifluoromethyl: O=CC(NC(=O)c1ccccc1)C(F)(F)F; O=C[C](NC(=O)c1ccccc1)C(F)(F)F + [H]; 360
- bromo: O=CC(Br)NC(=O)c1ccccc1; O=C[C](Br)NC(=O)c1ccccc1 + [H]; 361
- fluoro: O=CC(F)NC(=O)c1ccccc1; O=C[C](F)NC(=O)c1ccccc1 + [H]; 362
- methylsulfonyl: CS(=O)(=O)C(C=O)NC(=O)c1ccccc1; CS(=O)(=O)[C](C=O)NC(=O)c1ccccc1 + [H]; 365
- nitro: O=CC(NC(=O)c1ccccc1)[N+](=O)[O-]; O=C[C](NC(=O)c1ccccc1)[N+](=O)[O-] + [H]; 367

- aminomethyl: N#Cc1cccc(NC(=O)CCN)c1; N#Cc1[c]ccc(NC(=O)CCN)c1 + [H]; 482
- acetamido: CC(=O)NCC(=O)Nc1cccc(C#N)c1; CC(=O)NCC(=O)Nc1cc[c]c(C#N)c1 + [H]; 482
- carbamoyl: N#Cc1cccc(NC(=O)CC(N)=O)c1; N#Cc1[c]ccc(NC(=O)CC(N)=O)c1 + [H]; 482
- amino: N#Cc1cccc(NC(=O)CN)c1; N#Cc1[c]ccc(NC(=O)CN)c1 + [H]; 482
- hydroxymethyl: N#Cc1cccc(NC(=O)CCO)c1; N#Cc1[c]ccc(NC(=O)CCO)c1 + [H]; 482
- bromo: N#Cc1cccc(NC(=O)CBr)c1; N#Cc1[c]ccc(NC(=O)CBr)c1 + [H]; 482
- acetyl: CC(=O)CC(=O)Nc1cccc(C#N)c1; CC(=O)CC(=O)Nc1cc[c]c(C#N)c1 + [H]; 482
- methoxycarbonyl: COC(=O)CC(=O)Nc1cccc(C#N)c1; COC(=O)CC(=O)Nc1cc[c]c(C#N)c1 + [H]; 482
- formyl: N#Cc1cccc(NC(=O)CC=O)c1; N#Cc1[c]ccc(NC(=O)CC=O)c1 + [H]; 482
- dimethylamino: CN(C)CC(=O)Nc1cccc(C#N)c1; CN(C)CC(=O)Nc1cc[c]c(C#N)c1 + [H]; 482
- hydroxy: N#Cc1cccc(NC(=O)CO)c1; N#Cc1[c]ccc(NC(=O)CO)c1 + [H]; 482
- methoxy: COCC(=O)Nc1cccc(C#N)c1; COCC(=O)Nc1cc[c]c(C#N)c1 + [H]; 482
- phenyl: N#Cc1cccc(NC(=O)Cc2ccccc2)c1; N#Cc1[c]ccc(NC(=O)Cc2ccccc2)c1 + [H]; 482
- acetoxy: CC(=O)OCC(=O)Nc1cccc(C#N)c1; CC(=O)OCC(=O)Nc1cc[c]c(C#N)c1 + [H]; 482
- cyclopropyl: N#Cc1cccc(NC(=O)CC2CC2)c1; N#Cc1[c]ccc(NC(=O)CC2CC2)c1 + [H]; 482
- carboxy: N#Cc1cccc(NC(=O)CC(=O)O)c1; N#Cc1[c]ccc(NC(=O)CC(=O)O)c1 + [H]; 482
- vinyl: C=CCC(=O)Nc1cccc(C#N)c1; C=CCC(=O)Nc1cc[c]c(C#N)c1 + [H]; 482
- isopropyl: CC(C)CC(=O)Nc1cccc(C#N)c1; CC(C)CC(=O)Nc1cc[c]c(C#N)c1 + [H]; 482
- mercapto: N#Cc1cccc(NC(=O)CS)c1; N#Cc1[c]ccc(NC(=O)CS)c1 + [H]; 482
- tert-butyl: CC(C)(C)CC(=O)Nc1cccc(C#N)c1; CC(C)(C)CC(=O)Nc1cc[c]c(C#N)c1 + [H]; 482
- trifluoromethyl: N#Cc1cccc(NC(=O)CC(F)(F)F)c1; N#Cc1[c]ccc(NC(=O)CC(F)(F)F)c1 + [H]; 482
- methylthio: CSCC(=O)Nc1cccc(C#N)c1; CSCC(=O)Nc1cc[c]c(C#N)c1 + [H]; 482
- ethyl: CCCC(=O)Nc1cccc(C#N)c1; CCCC(=O)Nc1cc[c]c(C#N)c1 + [H]; 482
- ethynyl: C#CCC(=O)Nc1cccc(C#N)c1; C#CCC(=O)Nc1cc[c]c(C#N)c1 + [H]; 482
- H: CC(=O)Nc1cccc(C#N)c1; CC(=O)Nc1cc[c]c(C#N)c1 + [H]; 482
- methyl: CCC(=O)Nc1cccc(C#N)c1; CCC(=O)Nc1cc[c]c(C#N)c1 + [H]; 482
- chloro: N#Cc1cccc(NC(=O)CCl)c1; N#Cc1[c]ccc(NC(=O)CCl)c1 + [H]; 483
- fluoro: N#Cc1cccc(NC(=O)CF)c1; N#Cc1[c]ccc(NC(=O)CF)c1 + [H]; 483
- methylsulfonyl: CS(=O)(=O)CC(=O)Nc1cccc(C#N)c1; CS(=O)(=O)CC(=O)Nc1cc[c]c(C#N)c1 + [H]; 483
- cyano: N#CCC(=O)Nc1cccc(C#N)c1; N#CCC(=O)Nc1cc[c]c(C#N)c1 + [H]; 483
- nitro: N#Cc1cccc(NC(=O)C[N+](=O)[O-])c1; N#Cc1[c]ccc(NC(=O)C[N+](=O)[O-])c1 + [H]; 483

## Deprotonation enthalpy

substituent: molecule; product; deprotonation enthalpy (kJ/mol)
- nitro: O=[N+]([O-])c1ccc(Br)[nH]1; O=[N+]([O-])c1ccc(Br)[n-]1; 1362
- methylsulfonyl: CS(=O)(=O)c1ccc(Br)[nH]1; CS(=O)(=O)c1ccc(Br)[n-]1; 1370
- cyano: N#Cc1ccc(Br)[nH]1; N#Cc1ccc(Br)[n-]1; 1371
- trifluoromethyl: FC(F)(F)c1ccc(Br)[nH]1; FC(F)(F)c1ccc(Br)[n-]1; 1390
- formyl: O=Cc1ccc(Br)[nH]1; O=Cc1ccc(Br)[n-]1; 1395
- acetoxy: CC(=O)Oc1ccc(Br)[nH]1; CC(=O)Oc1ccc(Br)[n-]1; 1402
- bromo: Brc1ccc(Br)[nH]1; Brc1ccc(Br)[n-]1; 1403
- acetyl: CC(=O)c1ccc(Br)[nH]1; CC(=O)c1ccc(Br)[n-]1; 1403
- chloro: Clc1ccc(Br)[nH]1; Clc1ccc(Br)[n-]1; 1406
- carboxy: O=C(O)c1ccc(Br)[nH]1; O=C(O)c1ccc(Br)[n-]1; 1406
- fluoro: Fc1ccc(Br)[nH]1; Fc1ccc(Br)[n-]1; 1407
- phenyl: Brc1ccc(-c2ccccc2)[nH]1; Brc1ccc(-c2ccccc2)[n-]1; 1413
- methoxycarbonyl: COC(=O)c1ccc(Br)[nH]1; COC(=O)c1ccc(Br)[n-]1; 1414
- acetamido: CC(=O)Nc1ccc(Br)[nH]1; CC(=O)Nc1ccc(Br)[n-]1; 1416
- ethynyl: C#Cc1ccc(Br)[nH]1; C#Cc1ccc(Br)[n-]1; 1417
- mercapto: Sc1ccc(Br)[nH]1; Sc1ccc(Br)[n-]1; 1421
- hydroxymethyl: OCc1ccc(Br)[nH]1; OCc1ccc(Br)[n-]1; 1422
- hydroxy: Oc1ccc(Br)[nH]1; Oc1ccc(Br)[n-]1; 1425
- methylthio: CSc1ccc(Br)[nH]1; CSc1ccc(Br)[n-]1; 1426
- vinyl: C=Cc1ccc(Br)[nH]1; C=Cc1ccc(Br)[n-]1; 1429
- methoxy: COc1ccc(Br)[nH]1; COc1ccc(Br)[n-]1; 1435
- benzyl: Brc1ccc(Cc2ccccc2)[nH]1; Brc1ccc(Cc2ccccc2)[n-]1; 1435
- aminomethyl: NCc1ccc(Br)[nH]1; NCc1ccc(Br)[n-]1; 1438
- dimethylamino: CN(C)c1ccc(Br)[nH]1; CN(C)c1ccc(Br)[n-]1; 1439
- tert-butyl: CC(C)(C)c1ccc(Br)[nH]1; CC(C)(C)c1ccc(Br)[n-]1; 1440
- isopropyl: CC(C)c1ccc(Br)[nH]1; CC(C)c1ccc(Br)[n-]1; 1443
- amino: Nc1ccc(Br)[nH]1; Nc1ccc(Br)[n-]1; 1445
- ethyl: CCc1ccc(Br)[nH]1; CCc1ccc(Br)[n-]1; 1447
- cyclopropyl: Brc1ccc(C2CC2)[nH]1; Brc1ccc(C2CC2)[n-]1; 1447
- H: Brc1ccc[nH]1; Brc1ccc[n-]1; 1449
- methyl: Cc1ccc(Br)[nH]1; Cc1ccc(Br)[n-]1; 1452